# Conformers (computed, gas phase, atoms numbered as in the SMILES, hydrogens last, machine-learned potential, ±0.4 kJ/mol)

## CCN1CCC[C@@H](C(F)F)[C@H]([C@@](S)(CC)C2(C)CC2)C1

{"conformer": "1", "shape": "C1-C2-N3-C4 -166°; C6-C7-C8-F9 -167°; C7-C11-C12-S13 -59°; C11-C12-S13-H35 74°; C11-C12-C14-C15 172°", "delta_e_kj_per_mol": 0.0}
{"conformer": "2", "shape": "C1-C2-N3-C4 62°; C6-C7-C8-F9 -168°; C7-C11-C12-S13 -54°; C11-C12-S13-H35 161°; C11-C12-C14-C15 -72°", "delta_e_kj_per_mol": 15.3}
{"conformer": "3", "shape": "C1-C2-N3-C4 -63°; C6-C7-C8-F9 -177°; C7-C11-C12-S13 -61°; C11-C12-S13-H35 139°; C11-C12-C14-C15 170°", "delta_e_kj_per_mol": 16.4}
{"conformer": "4", "shape": "C1-C2-N3-C4 62°; C6-C7-C8-F9 -167°; C7-C11-C12-S13 72°; C11-C12-S13-H35 -15°; C11-C12-C14-C15 -174°", "delta_e_kj_per_mol": 19.6}
{"conformer": "5", "shape": "C1-C2-N3-C4 71°; C6-C7-C8-F9 68°; C7-C11-C12-S13 -59°; C11-C12-S13-H35 -50°; C11-C12-C14-C15 -167°", "delta_e_kj_per_mol": 23.5}

## CCN1CCC[C@@H](C(F)F)[C@H]([C@](S)(CC)C2(C)CC2)C1

{"conformer": "1", "shape": "C1-C2-N3-C4 -64°; C6-C7-C8-F9 70°; C7-C11-C12-S13 -55°; C11-C12-S13-H35 -51°; C11-C12-C14-C15 -172°", "delta_e_kj_per_mol": 0.0}
{"conformer": "2", "shape": "C1-C2-N3-C4 163°; C6-C7-C8-F9 -57°; C7-C11-C12-S13 48°; C11-C12-S13-H35 76°; C11-C12-C14-C15 174°", "delta_e_kj_per_mol": 22.0}
{"conformer": "3", "shape": "C1-C2-N3-C4 68°; C6-C7-C8-F9 -175°; C7-C11-C12-S13 54°; C11-C12-S13-H35 39°; C11-C12-C14-C15 174°", "delta_e_kj_per_mol": 23.9}
{"conformer": "4", "shape": "C1-C2-N3-C4 -64°; C6-C7-C8-F9 -173°; C7-C11-C12-S13 58°; C11-C12-S13-H35 180°; C11-C12-C14-C15 81°", "delta_e_kj_per_mol": 28.5}
{"conformer": "5", "shape": "C1-C2-N3-C4 72°; C6-C7-C8-F9 -71°; C7-C11-C12-S13 -55°; C11-C12-S13-H35 -158°; C11-C12-C14-C15 -64°", "delta_e_kj_per_mol": 28.9}

## Cc1cnsc1C(F)(F)CC(=O)C1CCCCC1

{"conformer": "1", "shape": "S5-C6-C7-F8 -156°; C6-C7-C10-C11 50°; C7-C10-C11-O12 81°; C10-C11-C13-C14 157°; C11 on C13 equatorial", "delta_e_kj_per_mol": 0.0}
{"conformer": "2", "shape": "S5-C6-C7-F8 143°; C6-C7-C10-C11 55°; C7-C10-C11-O12 45°; C10-C11-C13-C14 -161°; C11 on C13 equatorial", "delta_e_kj_per_mol": 5.9}
{"conformer": "3", "shape": "S5-C6-C7-F8 -51°; C6-C7-C10-C11 54°; C7-C10-C11-O12 25°; C10-C11-C13-C14 79°; C11 on C13 equatorial", "delta_e_kj_per_mol": 6.4}
{"conformer": "4", "shape": "S5-C6-C7-F8 156°; C6-C7-C10-C11 -66°; C7-C10-C11-O12 58°; C10-C11-C13-C14 -165°; C11 on C13 equatorial", "delta_e_kj_per_mol": 7.7}
{"conformer": "5", "shape": "S5-C6-C7-F8 166°; C6-C7-C10-C11 -65°; C7-C10-C11-O12 9°; C10-C11-C13-C14 82°; C11 on C13 equatorial", "delta_e_kj_per_mol": 8.3}

## c1cc2c(c(NC[C@@]34CNCC[C@@H]3CCSCN4)n1)CCSCC2

{"conformer": "1", "shape": "C4-C5-N6-C7 -167°; C5-N6-C7-C8 -109°; N6-C7-C8-C9 62°; C7 on C8 axial; N18 on C8 equatorial; C14 on C13 axial; hydrogen bond N10-H···N19 2.28 Å", "delta_e_kj_per_mol": 0.0}
{"conformer": "2", "shape": "C4-C5-N6-C7 165°; C5-N6-C7-C8 104°; N6-C7-C8-C9 51°; C7 on C8 equatorial; N18 on C8 axial; C14 on C13 equatorial", "delta_e_kj_per_mol": 4.5}
{"conformer": "3", "shape": "C4-C5-N6-C7 -165°; C5-N6-C7-C8 -106°; N6-C7-C8-C9 -61°; C7 on C8 axial; N18 on C8 equatorial; C14 on C13 axial", "delta_e_kj_per_mol": 11.2}
{"conformer": "4", "shape": "C4-C5-N6-C7 -175°; C5-N6-C7-C8 118°; N6-C7-C8-C9 160°; C7 on C8 equatorial; N18 on C8 axial; C14 on C13 equatorial", "delta_e_kj_per_mol": 12.6}
{"conformer": "5", "shape": "C4-C5-N6-C7 -168°; C5-N6-C7-C8 178°; N6-C7-C8-C9 66°; hydrogen bond N6-H···N18 2.21 Å", "delta_e_kj_per_mol": 16.3}